Conformers of NCC=C=CC[SiH3], computed (isolated molecules, atoms numbered as in the SMILES, hydrogens last, ±0.4 kJ/mol)

conformer: shape | relative energy (kJ/mol)
1: H8-N1-C2-C3 -58°; N1-C2-C3-C4 1°; C4-C5-C6-Si7 102° | 0.00
2: H8-N1-C2-C3 61°; N1-C2-C3-C4 116°; C4-C5-C6-Si7 -107° | 3.38
3: H8-N1-C2-C3 176°; N1-C2-C3-C4 122°; C4-C5-C6-Si7 102° | 3.55
4: H8-N1-C2-C3 61°; N1-C2-C3-C4 116°; C4-C5-C6-Si7 104° | 3.69
5: H8-N1-C2-C3 177°; N1-C2-C3-C4 123°; C4-C5-C6-Si7 -106° | 4.18